**Enthalpies of isomers (calculated, gas phase, 298.15 K)**

**C9H13N3O (±0.6 kcal/mol)**

isomer: relative enthalpy (kcal/mol)
CCc1cc(C(N)=O)nc(CC)n1: 0.0
CC(=O)NCNc1cccc(N)c1: 9.9
OCCc1ncnc2c1CCNC2: 27.1
CNc1ncc2c(n1)CCCCO2: 27.2
CN(C)c1nc(O)cc(C2CC2)n1: 31.5
CC(C)N(C)c1cc(C=O)cnn1: 58.7

**C7H9FO (±0.19 kcal/mol)**

CC#C[C@H](F)C[C@@H]1CO1: 0.0
CC#C[C@H](F)C[C@H]1CO1: 0.2

**C7H10F2O2 (±0.5 kcal/mol)**

C=C[C@H](OC(=O)CC)C(F)F: 0.0
COC(=O)[C@H]1CC[C@@H]1C(F)F: 3.0
C=C[C@H](O)OC/C=C/C(F)F: 29.8
C=C(CO/C=C/CO)C(F)F: 36.3